**Heats of reaction (calculated, gas phase, 298.15 K, from a machine-learned potential, ±0.04 eV)**

reaction: type; ΔH (eV)
C=Cc1cc(Br)cc(C2CC2)c1 + nitric acid, O[N+](=O)[O-] -> C=Cc1cc(Br)cc(C2CC2)c1[N+](=O)[O-] + water, O: nitration of the aromatic ring with nitric acid; -1.088